Computed positions (Å) and forces (eV/Å, ±0.009), distorted molecules. Atoms in the order of the SMILES, hydrogens last

C=C(C)[C@H](Br)CCCC#N

Energy above the relaxed shape: 0.250 eV

atom,x (Å),y (Å),z (Å),Fx (eV/Å),Fy (eV/Å),Fz (eV/Å)
C1,-1.279,2.446,0.170,0.036,0.034,-0.030
C2,-0.364,1.590,0.628,-0.070,0.119,-0.447
C3,1.110,1.852,0.535,-0.010,-0.014,-0.010
C4,-0.807,0.295,1.236,-0.554,-0.128,-2.201
Br5,-0.452,0.318,3.014,0.692,0.066,3.513
C6,-0.154,-0.940,0.638,-0.097,-0.049,-0.472
C7,-0.492,-1.081,-0.841,0.023,-0.068,-0.009
C8,0.202,-2.284,-1.481,-0.014,0.004,0.009
C9,1.657,-2.130,-1.463,0.057,0.009,-0.006
N10,2.802,-1.967,-1.433,-0.042,-0.004,0.004
H11,-0.990,3.383,-0.288,-0.005,0.016,0.039
H12,-2.337,2.235,0.250,0.001,-0.011,-0.020
H13,1.580,1.758,1.514,0.024,0.004,0.003
H14,1.601,1.139,-0.130,-0.012,0.008,0.011
H15,1.295,2.853,0.155,-0.002,0.002,0.004
H16,-1.891,0.217,1.193,-0.042,-0.006,-0.390
H17,0.927,-0.881,0.774,0.008,0.018,0.019
H18,-0.494,-1.821,1.184,-0.014,0.009,0.012
H19,-0.211,-0.175,-1.379,0.003,0.005,-0.003
H20,-1.570,-1.201,-0.964,0.015,-0.002,0.005
H21,-0.113,-2.406,-2.516,-0.001,-0.011,-0.029
H22,-0.051,-3.202,-0.950,0.001,-0.001,-0.002

Nc1ccnc(CC(=O)O)n1

Energy above the relaxed shape: 0.381 eV

atom,x (Å),y (Å),z (Å),Fx (eV/Å),Fy (eV/Å),Fz (eV/Å)
N1,1.525,2.512,1.015,0.451,3.375,1.924
C2,1.216,1.335,0.569,-2.204,-2.671,-1.306
C3,2.121,0.486,-0.088,0.249,0.764,0.782
C4,1.654,-0.709,-0.536,0.773,-0.504,-0.614
N5,0.396,-1.079,-0.425,-1.530,-0.093,0.176
C6,-0.442,-0.200,0.172,0.467,-0.755,0.312
C7,-1.856,-0.625,0.378,-0.988,1.165,-2.527
C8,-2.538,-1.358,-0.837,-0.141,0.321,0.576
O9,-3.717,-1.217,-1.047,0.338,0.028,0.050
O10,-1.788,-2.197,-1.545,2.247,0.321,0.805
N11,-0.119,0.971,0.681,1.677,0.681,-0.055
H12,0.801,3.049,1.528,0.905,-0.760,-0.688
H13,2.492,2.821,1.121,-0.752,-0.325,-0.186
H14,3.154,0.767,-0.152,0.290,-0.023,-0.181
H15,2.316,-1.410,-1.038,-0.058,0.126,0.113
H16,-2.452,0.283,0.570,0.194,-0.614,0.046
H17,-1.973,-1.306,1.162,0.094,-0.932,1.439
H18,-0.791,-2.082,-1.215,-2.011,-0.105,-0.667

C[Si](C)(C)c1cc(C=O)no1

Energy above the relaxed shape: 5.186 eV

atom,x (Å),y (Å),z (Å),Fx (eV/Å),Fy (eV/Å),Fz (eV/Å)
C1,-0.680,-0.142,2.183,-4.669,-2.990,7.243
Si2,0.266,0.655,1.124,6.143,2.264,-7.528
C3,-0.243,2.356,0.887,0.535,4.534,-1.123
C4,2.222,0.533,1.322,-4.922,6.808,3.721
C5,0.049,-0.132,-0.767,2.339,3.540,7.553
C6,-0.593,-1.170,-1.044,-7.073,-7.378,-1.292
C7,-0.503,-1.285,-2.522,-4.325,-6.647,3.759
C8,-0.947,-2.408,-3.522,0.409,4.765,6.766
O9,-1.684,-3.214,-3.169,-3.235,-4.560,1.537
N10,0.274,-0.455,-2.843,7.201,5.895,-5.728
O11,0.778,0.240,-1.757,0.571,2.221,-2.672
H12,-0.476,-1.192,2.411,0.061,0.080,-0.360
H13,-1.733,-0.088,1.847,0.380,-0.063,0.199
H14,-0.691,0.329,3.293,0.091,-0.696,-2.530
H15,-1.293,2.582,0.662,0.052,-0.577,-0.221
H16,-0.110,2.977,1.790,0.165,-0.420,0.150
H17,0.360,3.064,0.104,-1.186,-2.185,1.506
H18,2.709,1.253,0.738,1.171,-0.053,-1.099
H19,2.223,0.932,2.446,0.412,-0.284,-1.946
H20,2.287,-0.399,1.513,2.028,-6.660,0.010
H21,-1.332,-1.820,-0.453,1.427,1.370,-0.716
H22,-0.712,-2.241,-4.424,2.425,1.038,-7.230